## Computed conformers (gas phase, atoms numbered as in the SMILES, hydrogens last, ±0.004 eV)

### Nc1ccc([C@@H](NC(F)F)C(=O)O)cc1

conformer: shape, ΔE (eV)
1: H16-N1-C2-C3 -26°; C4-C5-C6-N7 -53°; C5-C6-N7-C8 -175°; C6-N7-C8-F9 59°; C5-C6-C11-O12 -106°, 0.000
2: H16-N1-C2-C3 -157°; C4-C5-C6-N7 114°; C5-C6-N7-C8 -49°; C6-N7-C8-F9 -68°; C5-C6-C11-O12 -94°, 0.026
3: H16-N1-C2-C3 -26°; C4-C5-C6-N7 -59°; C5-C6-N7-C8 -153°; C6-N7-C8-F9 -178°; C5-C6-C11-O12 -91°, 0.030
4: H16-N1-C2-C3 -157°; C4-C5-C6-N7 -54°; C5-C6-N7-C8 -64°; C6-N7-C8-F9 -179°; C5-C6-C11-O12 20°, 0.038
5: H16-N1-C2-C3 -158°; C4-C5-C6-N7 102°; C5-C6-N7-C8 -140°; C6-N7-C8-F9 56°; C5-C6-C11-O12 73°; hydrogen bond O13-H···N7 1.99 Å, 0.064

### Nc1ccc([C@@H](N[C@@H]2CO2)C(=O)O)cc1

1: H16-N1-C2-C3 -26°; C4-C5-C6-N7 -72°; C5-C6-N7-C8 -150°; C6-N7-C8-C9 145°; C5-C6-C11-O12 77°; hydrogen bond O13-H···N7 1.95 Å, 0.000
2: H16-N1-C2-C3 157°; C4-C5-C6-N7 124°; C5-C6-N7-C8 -45°; C6-N7-C8-C9 160°; C5-C6-C11-O12 -98°, 0.005
3: H16-N1-C2-C3 -156°; C4-C5-C6-N7 -103°; C5-C6-N7-C8 43°; C6-N7-C8-C9 143°; C5-C6-C11-O12 83°; hydrogen bond O13-H···O10 1.75 Å, 0.007
4: H16-N1-C2-C3 -26°; C4-C5-C6-N7 -46°; C5-C6-N7-C8 -172°; C6-N7-C8-C9 143°; C5-C6-C11-O12 90°, 0.043
5: H16-N1-C2-C3 -157°; C4-C5-C6-N7 -31°; C5-C6-N7-C8 -168°; C6-N7-C8-C9 146°; C5-C6-C11-O12 -101°, 0.094

### Nc1ccc([C@@H](N[C@H]2CO2)C(=O)O)cc1

1: H16-N1-C2-C3 157°; C4-C5-C6-N7 -48°; C5-C6-N7-C8 -76°; C6-N7-C8-C9 -143°; C5-C6-C11-O12 -128°, 0.000
2: H16-N1-C2-C3 -25°; C4-C5-C6-N7 115°; C5-C6-N7-C8 -150°; C6-N7-C8-C9 -29°; C5-C6-C11-O12 79°; hydrogen bond O13-H···N7 1.95 Å, 0.034
3: H16-N1-C2-C3 -25°; C4-C5-C6-N7 133°; C5-C6-N7-C8 -74°; C6-N7-C8-C9 -140°; C5-C6-C11-O12 -149°, 0.063
4: H16-N1-C2-C3 -27°; C4-C5-C6-N7 -40°; C5-C6-N7-C8 -152°; C6-N7-C8-C9 -138°; C5-C6-C11-O12 -91°, 0.077
5: H16-N1-C2-C3 26°; C4-C5-C6-N7 106°; C5-C6-N7-C8 -50°; C6-N7-C8-C9 -145°; C5-C6-C11-O12 -94°, 0.094

### Nc1ccc(N[C@@H](C(=O)O)C2CC2)cc1

1: H16-N1-C2-C3 -154°; C4-C5-N6-C7 28°; C5-N6-C7-C8 139°; N6-C7-C8-O9 3°; C7-C8-O10-H22 -179°; hydrogen bond N6-H···O9 2.15 Å, 0.000
2: H16-N1-C2-C3 -29°; C4-C5-N6-C7 152°; C5-N6-C7-C8 91°; N6-C7-C8-O9 -162°; C7-C8-O10-H22 -5°, 0.045
3: H16-N1-C2-C3 -153°; C4-C5-N6-C7 22°; C5-N6-C7-C8 60°; N6-C7-C8-O9 39°; C7-C8-O10-H22 -177°, 0.069
4: H16-N1-C2-C3 154°; C4-C5-N6-C7 50°; C5-N6-C7-C8 61°; N6-C7-C8-O9 37°; C7-C8-O10-H22 -180°, 0.087

### Nc1ccc(N[C@@H](C(=O)O)c2cccs2)cc1

1: H18-N1-C2-C3 -154°; C4-C5-N6-C7 24°; C5-N6-C7-C8 152°; N6-C7-C8-O9 -1°; C7-C8-O10-H24 -180°, 0.000
2: H18-N1-C2-C3 -29°; C4-C5-N6-C7 159°; C5-N6-C7-C8 83°; N6-C7-C8-O9 -158°; C7-C8-O10-H24 -7°, 0.011
3: H18-N1-C2-C3 30°; C4-C5-N6-C7 161°; C5-N6-C7-C8 -173°; N6-C7-C8-O9 25°; C7-C8-O10-H24 -176°, 0.013
4: H18-N1-C2-C3 29°; C4-C5-N6-C7 157°; C5-N6-C7-C8 87°; N6-C7-C8-O9 -158°; C7-C8-O10-H24 -7°, 0.023

### O=C(O)[C@@H](Br)NCl

1: O1-C2-O3-H8 2°; O1-C2-C4-Br5 -92°; C2-C4-N6-Cl7 70°, 0.000
2: O1-C2-O3-H8 0°; O1-C2-C4-Br5 99°; C2-C4-N6-Cl7 61°, 0.045
3: O1-C2-O3-H8 3°; O1-C2-C4-Br5 -110°; C2-C4-N6-Cl7 -69°, 0.090
4: O1-C2-O3-H8 1°; O1-C2-C4-Br5 -128°; C2-C4-N6-Cl7 151°, 0.114
5: O1-C2-O3-H8 -1°; O1-C2-C4-Br5 -4°; C2-C4-N6-Cl7 -62°, 0.116